## Conformers (computed, gas phase, atoms numbered as in the SMILES, hydrogens last, machine-learned potential, ±0.1 kcal/mol)

### C[C@H](C1CCCCC1)[C@@H]1CCc2ccccc2[C@H]1OC(F)(F)F

conformer	shape	ΔE (kcal/mol)
1	C1-C2-C3-C4 -178°; C1-C2-C9-C10 66°; C17-C18-O19-C20 -136°; C18-O19-C20-F21 64°; C2 on C3 equatorial	0.00
2	C1-C2-C3-C4 179°; C1-C2-C9-C10 68°; C17-C18-O19-C20 -116°; C18-O19-C20-F21 180°; C2 on C3 equatorial	0.14
3	C1-C2-C3-C4 -71°; C1-C2-C9-C10 47°; C17-C18-O19-C20 -103°; C18-O19-C20-F21 -62°; C2 on C3 equatorial	1.07
4	C1-C2-C3-C4 57°; C1-C2-C9-C10 45°; C17-C18-O19-C20 -103°; C18-O19-C20-F21 57°; C2 on C3 equatorial	1.31
5	C1-C2-C3-C4 -42°; C1-C2-C9-C10 65°; C17-C18-O19-C20 -135°; C18-O19-C20-F21 -56°; C2 on C3 equatorial	1.75

### C[C@H](C1CCCCC1)[C@@H]1CCc2ccccc2[C@@H]1OC(F)(F)F

conformer	shape	ΔE (kcal/mol)
1	C1-C2-C3-C4 41°; C1-C2-C9-C10 37°; C17-C18-O19-C20 113°; C18-O19-C20-F21 -59°; C2 on C3 axial	0.00
2	C1-C2-C3-C4 -68°; C1-C2-C9-C10 -67°; C17-C18-O19-C20 73°; C18-O19-C20-F21 161°; C2 on C3 axial	3.33
3	C1-C2-C3-C4 -54°; C1-C2-C9-C10 -71°; C17-C18-O19-C20 75°; C18-O19-C20-F21 43°	3.79
4	C1-C2-C3-C4 59°; C1-C2-C9-C10 32°; C17-C18-O19-C20 110°; C18-O19-C20-F21 -180°	4.95
5	C1-C2-C3-C4 -21°; C1-C2-C9-C10 -175°; C17-C18-O19-C20 75°; C18-O19-C20-F21 46°; C2 on C3 axial	5.03

### [N-]=[N+]=C/C=C/CS

conformer	shape	ΔE (kcal/mol)
1	N2-C3-C4-C5 180°; C4-C5-C6-S7 -117°; C5-C6-S7-H13 57°	0.00
2	N2-C3-C4-C5 1°; C4-C5-C6-S7 -117°; C5-C6-S7-H13 57°	0.17
3	N2-C3-C4-C5 179°; C4-C5-C6-S7 -112°; C5-C6-S7-H13 -164°	1.00
4	N2-C3-C4-C5 -179°; C4-C5-C6-S7 112°; C5-C6-S7-H13 62°	1.10
5	N2-C3-C4-C5 0°; C4-C5-C6-S7 -110°; C5-C6-S7-H13 -62°	1.16